**Deprotonation enthalpies, computed (gas phase, 298.15 K, machine-learned potential, ±0.02 eV)**

C[Si](C)(C)CNC(=O)COc1ccccc1:

ion formed                        atom  deprotonation enthalpy (eV)
C[Si](C)(C)C[N-]C(=O)COc1ccccc1   N     15.286
C[Si](C)(C)CNC(=O)[CH-]Oc1ccccc1  C     16.069

Cc1ccc(CC(=O)NCC2CO2)cc1:

ion formed                    atom  deprotonation enthalpy (eV)
Cc1ccc(CC(=O)[N-]CC2CO2)cc1   N     15.320
Cc1ccc([CH-]C(=O)NCC2CO2)cc1  C     15.630

Cc1ccc(CC(=O)NCCO)cc1:

ion formed                 atom  deprotonation enthalpy (eV)
Cc1ccc(CC(=O)[N-]CCO)cc1   N     15.136
Cc1ccc([CH-]C(=O)NCCO)cc1  C     15.368
Cc1ccc(CC(=O)NCC[O-])cc1   O     15.645

Cc1ccc(CNC(=O)COC(F)(F)F)cc1:

ion formed                        atom  deprotonation enthalpy (eV)
Cc1ccc(C[N-]C(=O)COC(F)(F)F)cc1   N     15.097
Cc1ccc(CNC(=O)[CH-]OC(F)(F)F)cc1  C     15.704

N#CCC(=O)NCC(F)(F)F:

ion formed               atom  deprotonation enthalpy (eV)
N#CCC(=O)[N-]CC(F)(F)F   N     14.584
N#C[CH-]C(=O)NCC(F)(F)F  C     14.619

N#CCC(=O)NCC1CC1:

ion formed            atom  deprotonation enthalpy (eV)
N#C[CH-]C(=O)NCC1CC1  C     14.934
N#CCC(=O)[N-]CC1CC1   N     15.053

N#CCC(=O)NCC1CCC1:

ion formed             atom  deprotonation enthalpy (eV)
N#C[CH-]C(=O)NCC1CCC1  C     14.915
N#CCC(=O)[N-]CC1CCC1   N     15.066

N#CCC(=O)NCCN:

ion formed         atom  deprotonation enthalpy (eV)
N#C[CH-]C(=O)NCCN  C     14.904
N#CCC(=O)[N-]CCN   N     14.992